# Computed tautomers (isolated molecules, 298.15 K, from a machine-learned potential, ±2 kJ/mol)

| tautomer A | tautomer B | ΔH (A to B) (kJ/mol) | ΔG (A to B) (kJ/mol) |
| --- | --- | --- | --- |
| CN(C)c1cccc(C(=N)O)n1 | CN(C)c1cccc(C(N)=O)n1 | -48 | -50 |
| N=C(O)c1cccc(C=COc2ccccc2)c1 | NC(=O)c1cccc(C=COc2ccccc2)c1 | -52 | -52 |
| O=C1C=Cc2cc(Br)oc2C1 | Oc1ccc2cc(Br)oc2c1 | -60 | -57 |
| COP(C)(=O)OC=[N+]([O-])O | COP(C)(=O)OC[N+](=O)[O-] | -73 | -73 |